## Geometry and vibrations of N#CC[C@@H](CO)Cc1ccc([N+](=O)[O-])cc1, C11H12N2O3, calculated (gas phase, Å, at the energy minimum)

Frequencies (harmonic, cm-1): 28, 38, 48, 62, 66, 124, 142, 152, 222, 227, 248, 296, 300, 359, 374, 393, 419, 422, 469, 529, 549, 617, 641, 657, 709, 763, 819, 825, 855, 871, 872, 883, 922, 949, 988, 1001, 1035, 1056, 1075, 1110, 1120, 1126, 1134, 1184, 1200, 1234, 1243, 1253, 1274, 1317, 1330, 1343, 1355, 1386, 1387, 1392, 1450, 1462, 1476, 1497, 1529, 1536, 1586, 1650, 1656, 2293, 3007, 3040, 3045, 3058, 3076, 3091, 3129, 3180, 3188, 3234, 3235, 3863
Zero-point energy: 138.2 kcal/mol
Entropy at 298.15 K (vibrations below 60 cm^-1 counted as 60): 522.3 J/(mol K)
Rotational constants (GHz): 1.230, 0.239, 0.216

28
N#CC[C@@H](CO)Cc1ccc([N+](=O)[O-])cc1
O -4.244 2.179 2.377
H 3.458 -0.414 -3.672
H 0.540 0.520 -2.045
H -2.004 0.287 -1.355
N 3.312 -0.927 1.123
H 2.694 -1.611 -1.877
O -3.114 1.414 4.059
H 0.796 -1.918 -0.227
C 2.041 -0.929 -2.432
C 1.963 0.647 -0.478
H 0.312 -1.125 1.959
H -0.374 -1.708 -1.523
H 2.648 1.288 -1.028
C -2.678 0.906 0.576
C -0.526 -0.559 1.573
N -3.332 1.525 2.862
C -0.740 -0.499 0.196
C -1.372 0.100 2.456
H 1.313 1.278 0.127
H 1.429 -1.523 -3.117
H -1.220 0.062 3.523
C -1.823 0.239 -0.289
C -2.433 0.824 1.938
C 0.200 -1.176 -0.762
C 2.738 -0.206 0.425
H -3.520 1.477 0.217
O 2.801 0.038 -3.141
C 1.137 -0.188 -1.466